Distorted molecules: calculated positions (Å), displacements from the relaxed shape (Å), forces (kJ/mol/Å, ±0.9) and work on the way back, half of force times distance (kJ/mol); atoms in the order of the SMILES, hydrogens last

# CC(=O)CCC(=O)/C=C/Oc1ccccc1

30
positions, displacements, forces, work
C -1.252 -5.125 -0.555 0.020 -0.008 -0.008 -40.7 200.1 114.2 1.7
C -0.490 -3.859 -0.969 -0.008 0.043 -0.027 214.2 -102.5 104.7 4.5
O 0.724 -3.760 -0.727 0.021 0.037 -0.013 -191.4 -0.6 -44.2 1.7
C -1.237 -2.777 -1.685 0.002 0.029 -0.017 47.7 3.1 94.7 0.7
C -0.699 -1.422 -1.379 -0.032 0.017 -0.021 231.2 -131.8 238.3 7.3
C -0.879 -1.090 0.142 0.000 -0.021 0.047 335.8 491.6 -594.0 19.1
O -1.434 -1.798 0.832 0.036 0.018 -0.021 -353.3 -464.5 493.5 15.7
C -0.324 0.253 0.499 0.006 0.020 -0.009 -13.5 -44.2 54.3 0.7
C -0.468 0.640 1.779 -0.012 0.026 -0.007 -27.7 -143.9 -46.6 1.5
O -0.024 1.739 2.354 -0.011 -0.020 0.010 54.5 134.0 28.3 1.5
C 0.645 2.627 1.515 -0.002 -0.021 0.012 -5.1 127.5 -67.6 1.7
C 2.040 2.527 1.345 0.017 -0.024 -0.021 -223.7 -105.5 153.3 2.2
C 2.643 3.453 0.569 -0.040 -0.018 0.012 229.6 54.0 -68.1 5.5
C 1.963 4.467 -0.065 -0.004 0.001 0.037 35.6 56.7 -128.0 2.4
C 0.592 4.518 0.017 0.006 -0.027 -0.033 -71.0 102.4 38.7 2.2
C -0.087 3.668 0.868 -0.003 0.036 0.011 -35.4 -195.9 76.4 3.1
H -1.842 -5.439 -1.373 0.029 0.033 0.014 -60.4 -61.0 -89.7 2.5
H -0.603 -5.888 -0.177 0.006 0.012 0.019 35.7 -26.9 1.9 0.0
H -1.983 -4.820 0.251 -0.021 0.009 0.003 73.9 -27.6 -70.8 1.0
H -2.252 -2.839 -1.412 0.043 0.017 -0.008 -132.7 -10.2 29.5 3.1
H -1.171 -2.993 -2.709 -0.013 0.025 0.029 9.9 -29.4 -156.5 2.7
H -1.091 -0.668 -1.943 0.027 -0.006 0.036 -116.8 191.7 -147.7 4.8
H 0.400 -1.412 -1.532 -0.007 0.008 0.023 -49.0 -0.6 -6.5 -0.1
H 0.217 0.820 -0.243 0.043 -0.026 -0.018 -8.7 4.8 0.0 0.2
H -0.952 -0.026 2.496 0.003 -0.011 -0.014 1.8 23.6 -24.4 0.0
H 2.533 1.755 1.924 -0.024 -0.015 0.037 24.0 8.6 -34.1 1.0
H 3.725 3.394 0.434 -0.030 -0.015 -0.010 -28.5 6.1 9.5 -0.3
H 2.498 5.179 -0.722 0.014 0.001 0.007 -32.6 -52.0 57.6 0.1
H 0.044 5.323 -0.467 0.015 0.003 -0.010 10.2 -23.2 -4.1 -0.1
H -1.187 3.677 1.000 -0.033 0.003 0.007 86.3 15.6 -12.4 1.4

Sum of the work: 88.0 kJ/mol. Energy above the relaxed shape: 85.0 kJ/mol

# Clc1ccc(C[C@H](Cl)Br)cc1

18
positions, displacements, forces, work
Cl 1.867 2.858 -2.659 0.165 -0.136 -0.079 -120.6 67.8 37.7 16.0
C 1.052 1.826 -1.346 -0.007 -0.043 0.086 21.5 396.6 -373.7 24.7
C 1.951 0.898 -1.182 0.124 0.116 -0.142 -13.2 -828.6 525.6 86.2
C 1.301 -0.093 -0.191 -0.003 0.020 -0.076 147.3 -165.8 108.3 6.0
C 0.014 -0.071 0.394 -0.013 -0.135 -0.021 13.0 256.6 141.3 18.9
C -0.489 -0.971 1.581 0.043 -0.028 0.198 -2433.3 1425.0 -1685.8 239.2
C -1.180 -2.155 0.552 -0.070 -0.004 -0.113 202.6 136.4 922.6 59.5
Cl -2.509 -1.849 -0.142 0.022 -0.129 0.156 -650.9 275.8 -452.0 60.2
Br -1.741 -3.492 1.919 -0.171 0.041 -0.031 53.2 -100.7 77.7 7.8
C -0.789 1.051 0.138 -0.067 -0.113 0.133 71.9 227.5 -353.8 38.8
C -0.236 2.053 -0.910 -0.023 -0.019 0.007 -146.8 -254.7 312.2 -5.2
H 2.939 0.429 -1.506 0.121 -0.217 -0.058 -144.4 195.0 -9.6 29.6
H 1.830 -1.001 0.344 -0.074 -0.045 0.142 -2.2 173.0 -174.4 16.2
H 0.100 -1.367 1.868 -0.156 -0.061 -0.175 2198.1 -1459.9 1269.7 238.0
H -1.469 -0.506 2.027 -0.157 -0.002 0.022 258.6 -101.7 -2.6 20.2
H -0.544 -2.635 0.015 -0.148 -0.028 0.027 424.9 -255.5 -317.6 32.2
H -1.841 1.116 0.512 -0.124 -0.197 0.109 115.2 28.0 -32.3 11.7
H -0.793 2.918 -1.243 0.000 -0.008 -0.010 4.7 -14.8 7.1 0.0

Sum of the work: 899.9 kJ/mol. Energy above the relaxed shape: 831.5 kJ/mol

# OCCc1cccc(Cc2ccc(Cl)cc2)c1

32
positions, displacements, forces, work
O 1.030 0.999 3.071 -0.001 0.036 -0.003 -42.1 -19.0 45.8 0.4
C -0.159 0.727 3.835 -0.030 0.017 -0.010 199.0 -169.8 23.7 4.5
C -0.809 -0.631 3.485 -0.021 -0.011 -0.001 125.0 -17.4 -47.4 1.2
C -1.226 -0.679 2.016 -0.007 -0.039 -0.031 -16.8 70.3 204.1 4.5
C -2.441 -0.079 1.675 -0.012 -0.010 0.019 34.5 -21.0 -95.8 1.0
C -2.771 -0.016 0.330 0.016 0.008 0.017 -1.1 -48.1 -38.9 0.5
C -1.907 -0.569 -0.638 0.028 -0.028 0.016 -155.7 92.1 -109.9 4.3
C -0.704 -1.124 -0.290 0.015 -0.008 -0.002 2.2 7.4 21.8 0.0
C 0.215 -1.605 -1.363 -0.016 0.023 -0.020 155.1 -93.1 148.1 3.8
C 0.916 -0.494 -2.040 -0.019 -0.001 0.009 63.3 142.9 -85.0 1.1
C 1.894 0.262 -1.355 -0.008 0.001 0.027 -28.9 35.9 -119.4 1.5
C 2.520 1.365 -1.976 -0.005 0.028 0.023 -113.3 -115.6 -69.7 2.1
C 2.183 1.689 -3.286 0.012 0.024 0.017 -39.4 -45.2 -72.5 1.4
Cl 2.963 3.030 -4.114 0.025 0.020 -0.034 -22.4 -43.7 39.1 1.4
C 1.246 0.915 -4.012 0.027 -0.015 -0.021 5.0 34.4 113.0 1.4
C 0.581 -0.125 -3.377 -0.026 0.022 -0.021 131.3 -0.3 167.3 3.5
C -0.356 -1.149 1.064 0.021 0.013 0.002 -5.9 -45.4 -81.1 0.4
H 0.779 0.974 2.155 0.016 -0.031 0.002 -9.8 2.9 -58.5 0.2
H -0.834 1.515 3.733 0.020 -0.006 0.003 -118.3 124.2 -9.0 1.6
H 0.248 0.675 4.853 0.049 -0.020 -0.030 -49.9 12.0 -7.9 1.2
H -1.633 -0.786 4.164 0.016 -0.018 0.025 -45.2 -6.5 6.7 0.2
H -0.060 -1.432 3.693 0.018 -0.006 0.016 -47.9 54.3 -16.0 0.7
H -3.103 0.340 2.411 -0.008 0.001 0.005 -5.1 -1.9 27.3 -0.1
H -3.731 0.383 0.027 -0.001 -0.034 0.007 12.3 10.4 -4.6 0.2
H -2.212 -0.494 -1.723 -0.001 0.000 -0.023 40.8 -17.9 127.7 1.5
H -0.284 -2.216 -2.064 0.033 0.004 0.013 -74.4 -54.8 -80.3 1.9
H 0.982 -2.279 -0.887 0.014 0.006 -0.008 -58.7 56.4 -38.3 0.1
H 2.187 0.005 -0.353 0.015 -0.001 0.012 -0.9 -11.0 24.4 -0.1
H 3.267 1.912 -1.491 -0.005 -0.007 -0.008 83.6 68.6 70.2 0.7
H 0.953 1.157 -5.004 -0.008 -0.040 0.002 14.2 32.1 -61.4 0.8
H -0.133 -0.721 -3.886 0.004 0.003 0.005 -56.0 -29.0 -50.7 0.3
H 0.575 -1.612 1.337 0.014 0.003 -0.022 25.2 -4.0 27.0 0.1

Sum of the work: 42.3 kJ/mol. Energy above the relaxed shape: 42.4 kJ/mol